Geometry (computed, isolated molecules, Å, at the energy minimum)

22
C7H14O
C -0.108 2.675 0.166
H -1.047 -1.772 -0.582
H -0.043 1.218 -2.104
H -1.689 0.496 -0.236
C 0.712 0.834 -1.413
H 1.674 1.244 -1.717
H 0.702 3.355 -0.099
C -0.240 -2.505 1.651
H -0.956 2.895 -0.485
H -0.882 -3.240 1.156
H -0.872 -1.836 2.242
C 0.696 -0.700 -1.398
C 0.316 1.228 0.009
C -0.242 -1.108 -0.247
H -0.406 2.894 1.191
H 1.160 1.019 0.673
H 1.682 -1.101 -1.167
H -1.041 0.143 1.367
H 0.382 -1.125 -2.350
H 0.444 -3.020 2.319
O 0.542 -1.807 0.712
C -0.784 0.212 0.311
SMILES: CO[C@@H]1CC[C@@H](C)C1

15
C4H8ClNO
C 0.319 -0.385 -0.176
C -0.941 0.130 -0.852
H -1.549 1.815 -2.069
N 1.397 -1.314 1.894
C -0.694 1.476 -1.495
H -1.770 0.187 -0.148
H -0.197 0.033 1.824
H 2.106 -0.594 1.860
Cl -0.396 2.716 -0.238
H 1.772 -2.082 1.351
C 0.192 -0.824 1.267
H -0.593 -1.585 1.315
O 1.367 -0.432 -0.778
H -1.205 -0.586 -1.635
H 0.192 1.445 -2.121
SMILES: NCC(=O)CCCl

24
C9H13OP
C -0.948 3.557 -0.588
H -0.007 -3.417 1.611
H -0.905 4.502 -1.107
H 2.904 -0.126 -0.685
C -1.826 -1.636 0.158
C 1.989 0.296 -1.081
H -1.300 -2.396 -0.420
H -2.785 -2.037 0.482
H -0.795 1.282 0.733
C 0.866 0.354 -0.136
H 0.251 -2.630 3.172
H -1.804 3.374 0.049
H -2.014 -0.771 -0.474
P -0.874 -1.127 1.653
H 0.865 2.839 -1.369
C -0.454 -2.760 2.355
C 1.920 0.644 -2.369
H -1.364 -3.209 2.751
C 0.762 -0.800 0.805
C -0.012 1.377 -0.014
O 1.728 -1.507 1.027
H 2.782 0.552 -3.013
C 0.019 2.639 -0.726
H 1.001 1.001 -2.812
SMILES: C=C/C=C(\C=C)C(=O)P(C)C

48
C18H24N4O2
C 1.466 -1.352 4.847
H 0.993 -2.336 4.920
H 0.191 0.634 1.388
C 2.368 -1.226 2.082
C 0.580 -1.155 -1.099
H -2.738 -1.615 -2.969
C -4.239 1.313 -3.766
H 2.701 -3.125 3.021
N -3.508 0.305 -3.371
C -1.522 -0.402 -2.263
H 3.203 -1.488 0.072
H 0.837 1.545 -0.895
O -2.553 4.220 -2.777
H 4.172 -2.182 2.810
C -3.479 5.190 -3.275
C -1.959 1.962 -2.479
C 1.594 -1.474 -2.194
O -1.891 -1.672 -2.498
C -2.870 2.953 -2.975
H 2.223 -0.604 -2.381
C -2.357 0.645 -2.720
H -3.047 6.149 -3.016
H -4.451 5.063 -2.804
H -0.018 -2.062 -0.909
H -0.358 -0.463 4.087
C 2.938 -1.535 4.469
N -0.820 2.298 -1.835
H -5.161 1.084 -4.284
H 1.973 -2.680 0.543
C 2.273 -1.622 0.623
H 3.439 -0.563 4.512
H 1.083 0.509 3.808
H -3.591 5.092 -4.351
H 2.228 -2.314 -1.916
N 1.236 -0.712 0.120
H 1.070 -1.734 -3.113
C 3.112 -2.111 3.061
C 0.699 -0.516 3.819
H 2.792 -0.216 2.126
C -0.075 1.290 -1.421
H 0.513 -2.164 2.483
H 3.430 -2.174 5.203
N -3.978 2.633 -3.601
C -0.364 -0.084 -1.592
H 1.394 -0.895 5.835
C 0.892 -1.134 2.448
H -0.709 -0.832 0.999
C 0.288 -0.444 1.230
SMILES: COc1ncnc2c(O)c([C@@H](C)N3C[C@@H]4CCCC[C@H]4C3)cnc12

48
C18H24N4O2
O -1.402 5.140 1.978
H 4.119 -1.549 -3.085
H 1.097 0.345 -0.269
H -3.649 -0.993 -0.302
C 4.064 -2.246 -2.244
H -2.447 6.436 3.220
C -2.073 2.804 4.502
C -1.465 6.333 2.765
C -2.810 -1.023 -0.996
H -0.712 6.311 3.548
H 3.393 -4.260 -1.895
C -0.255 -2.172 -1.934
C -1.801 1.635 2.593
H -0.556 -1.982 -2.967
N -0.357 -0.925 -1.137
H 1.013 -1.261 0.480
H -2.273 2.840 5.564
C 0.940 -0.713 -0.475
C 1.867 -3.263 -3.030
N -1.864 4.004 3.908
H 5.092 -2.487 -1.968
H -1.275 7.140 2.067
C -1.506 0.372 0.571
C -1.775 0.389 1.919
H 3.868 -0.622 -0.823
N -1.301 2.801 0.526
C -1.615 4.004 2.621
H 1.370 -4.202 -3.284
H -1.061 1.609 -1.120
H 1.788 -2.609 -3.904
H 3.854 -3.946 -3.557
H -2.160 -0.434 3.538
N -2.059 1.627 3.933
H -2.865 -1.954 -1.557
H 1.904 -0.640 -2.363
H -1.431 -1.747 0.484
H 3.375 -2.189 -0.193
C -1.561 2.795 1.854
O -2.017 -0.729 2.624
C -1.282 1.619 -0.059
C 1.210 -2.591 -1.841
C 1.914 -1.290 -1.480
C 3.340 -3.517 -2.697
H 1.319 -3.255 -0.974
H -0.909 -2.954 -1.536
C -1.495 -0.909 -0.228
C 3.352 -1.549 -1.080
H -2.904 -0.192 -1.695
SMILES: COc1ncnc2c(O)c([C@@H](C)N3C[C@H]4CCCC[C@@H]4C3)cnc12